# Calculated acidities (gas phase, 298.15 K, ±2 kJ/mol)

## C#CCC1C=CC=CC=C1

ion formed: atom, deprotonation enthalpy (kJ/mol)
[C-]#CCC1C=CC=CC=C1: C, 1573.1

## CC(=O)C1C=CC=CC=C1

CC(=O)[C-]1C=CC=CC=C1: C, 1459.5
[CH2-]C(=O)C1C=CC=CC=C1: C, 1509.8

## CC(=O)OC1C=CC=CC=C1

[CH2-]C(=O)OC1C=CC=CC=C1: C, 1540.7